# Deprotonation enthalpies (calculated, isolated molecules, 298.15 K, ±1.9 kJ/mol)

## C=CCOCC#N

ion formed,atom,deprotonation enthalpy (kJ/mol)
C=CCO[CH-]C#N,C,1559

## C=CCOCC(=O)OC

ion formed,atom,deprotonation enthalpy (kJ/mol)
C=CCO[CH-]C(=O)OC,C,1547